Electron affinities of radicals (computed, isolated molecules, 298.15 K, machine-learned potential, ±2 kJ/mol)

radical	anion	electron affinity (kJ/mol)
[O]CC=Cc1ccc(C(F)(F)F)cc1	[O-]CC=Cc1ccc(C(F)(F)F)cc1	234